Acidities (calculated, gas phase, 298.15 K, ±2 kJ/mol)

NCc1cc(O)nnn1:

| ion formed | atom | deprotonation enthalpy (kJ/mol) |
| --- | --- | --- |
| NCc1cc([O-])nnn1 | O | 1379 |
| [NH-]Cc1cc(O)nnn1 | N | 1577 |

OCC(CCl)CCCl:

| ion formed | atom | deprotonation enthalpy (kJ/mol) |
| --- | --- | --- |
| [O-]CC(CCl)CCCl | O | 1510 |

O=S(=O)(NCS)c1cccc(S)c1:

| ion formed | atom | deprotonation enthalpy (kJ/mol) |
| --- | --- | --- |
| O=S(=O)(NCS)c1cccc([S-])c1 | S | 1366 |
| O=S(=O)(NC[S-])c1cccc(S)c1 | S | 1377 |
| O=S(=O)([N-]CS)c1cccc(S)c1 | N | 1394 |

C#CCC(C#C)=NC:

| ion formed | atom | deprotonation enthalpy (kJ/mol) |
| --- | --- | --- |
| [C-]#CC(CC#C)=NC | C | 1518 |
| [C-]#CCC(C#C)=NC | C | 1573 |

COc1cc(CN)on1:

| ion formed | atom | deprotonation enthalpy (kJ/mol) |
| --- | --- | --- |
| COc1cc(C[NH-])on1 | N | 1611 |

NC1(NO)CC1(C(=O)c1nc(CCO)n[nH]1)S(N)(=O)=O:

| ion formed | atom | deprotonation enthalpy (kJ/mol) |
| --- | --- | --- |
| NC1(NO)CC1(C(=O)c1nc(CCO)n[n-]1)S(N)(=O)=O | N | 1346 |
| [NH-]S(=O)(=O)C1(C(=O)c2nc(CCO)n[nH]2)CC1(N)NO | N | 1370 |
| NC1(NO)CC1(C(=O)c1nc(CC[O-])n[nH]1)S(N)(=O)=O | O | 1439 |